# Conformers (computed, isolated molecules, atoms numbered as in the SMILES, hydrogens last, ±0.1 kcal/mol)

## C=C[C@@H]1C[C@@H](CNc2ccncc2)C[C@@H](C(=O)COCC)C1

conformer: shape | energy above the lowest (kcal/mol)
- 1: C1-C2-C3-C4 -9°; C4-C5-C6-N7 -59°; C5-C6-N7-C8 -62°; C6-N7-C8-C9 160°; C14-C15-C16-O17 65°; C2 on C3 axial; C6 on C5 equatorial; C16 on C15 equatorial | 0.00
- 2: C1-C2-C3-C4 -11°; C4-C5-C6-N7 61°; C5-C6-N7-C8 179°; C6-N7-C8-C9 15°; C14-C15-C16-O17 108°; C2 on C3 axial; C6 on C5 equatorial; C16 on C15 equatorial | 0.90
- 3: C1-C2-C3-C4 -18°; C4-C5-C6-N7 -66°; C5-C6-N7-C8 -179°; C6-N7-C8-C9 166°; C14-C15-C16-O17 13°; C2 on C3 axial; C6 on C5 equatorial; C16 on C15 equatorial | 1.16
- 4: C1-C2-C3-C4 133°; C4-C5-C6-N7 165°; C5-C6-N7-C8 55°; C6-N7-C8-C9 -159°; C14-C15-C16-O17 78°; C2 on C3 axial; C6 on C5 equatorial; C16 on C15 equatorial | 1.22
- 5: C1-C2-C3-C4 -118°; C4-C5-C6-N7 -64°; C5-C6-N7-C8 -178°; C6-N7-C8-C9 -16°; C14-C15-C16-O17 -1°; C2 on C3 axial; C6 on C5 equatorial; C16 on C15 equatorial | 2.30

## C=C[C@@H]1C[C@H](CNc2ccncc2)C[C@@H](C(=O)COCC)C1

- 1: C1-C2-C3-C4 2°; C4-C5-C6-N7 -179°; C5-C6-N7-C8 -61°; C6-N7-C8-C9 -21°; C14-C15-C16-O17 96°; C2 on C3 equatorial; C6 on C5 equatorial; C16 on C15 axial | 0.00
- 2: C1-C2-C3-C4 122°; C4-C5-C6-N7 -63°; C5-C6-N7-C8 180°; C6-N7-C8-C9 -166°; C14-C15-C16-O17 5°; C2 on C3 equatorial; C6 on C5 equatorial; C16 on C15 axial | 1.64
- 3: C1-C2-C3-C4 -120°; C4-C5-C6-N7 65°; C5-C6-N7-C8 84°; C6-N7-C8-C9 -12°; C14-C15-C16-O17 -11°; C2 on C3 equatorial; C6 on C5 equatorial; C16 on C15 axial | 2.76
- 4: C1-C2-C3-C4 -120°; C4-C5-C6-N7 175°; C5-C6-N7-C8 95°; C6-N7-C8-C9 -176°; C14-C15-C16-O17 124°; C2 on C3 equatorial; C6 on C5 equatorial; C16 on C15 axial | 2.92
- 5: C1-C2-C3-C4 -120°; C4-C5-C6-N7 64°; C5-C6-N7-C8 179°; C6-N7-C8-C9 -167°; C14-C15-C16-O17 -7°; C2 on C3 equatorial; C6 on C5 equatorial; C16 on C15 axial | 4.56

## C=C[C@@H]1C[C@](CO)(O[C@@H]([N+](=O)[O-])C(F)(F)F)SCN1

- 1: C1-C2-C3-C4 133°; C4-C5-C6-O7 -52°; C5-C6-O7-H28 -60°; C4-C5-O8-C9 -52°; C5-O8-C9-N10 91°; C2 on C3 equatorial; C6 on C5 axial; O8 on C5 equatorial | 0.00
- 2: C1-C2-C3-C4 0°; C4-C5-C6-O7 -52°; C5-C6-O7-H28 -60°; C4-C5-O8-C9 -52°; C5-O8-C9-N10 91°; C2 on C3 equatorial; C6 on C5 axial; O8 on C5 equatorial | 0.00
- 3: C1-C2-C3-C4 -114°; C4-C5-C6-O7 170°; C5-C6-O7-H28 -75°; C4-C5-O8-C9 -172°; C5-O8-C9-N10 99°; hydrogen bond N19-H···O11 2.13 Å | 1.32
- 4: C1-C2-C3-C4 137°; C4-C5-C6-O7 -59°; C5-C6-O7-H28 -62°; C4-C5-O8-C9 -171°; C5-O8-C9-N10 98°; hydrogen bond N19-H···O11 2.08 Å | 2.19

## C=C[C@@H]1C[C@](CO)(O[C@H]([N+](=O)[O-])C(F)(F)F)SCN1

- 1: C1-C2-C3-C4 132°; C4-C5-C6-O7 -53°; C5-C6-O7-H28 -67°; C4-C5-O8-C9 -70°; C5-O8-C9-N10 -101°; C2 on C3 equatorial; C6 on C5 axial; O8 on C5 equatorial | 0.00
- 2: C1-C2-C3-C4 -117°; C4-C5-C6-O7 -48°; C5-C6-O7-H28 -69°; C4-C5-O8-C9 -173°; C5-O8-C9-N10 -93°; C2 on C3 equatorial; C6 on C5 axial; O8 on C5 equatorial; hydrogen bond O7-H···O11 2.04 Å | 1.44
- 3: C1-C2-C3-C4 126°; C4-C5-C6-O7 -57°; C5-C6-O7-H28 -66°; C4-C5-O8-C9 -78°; C5-O8-C9-N10 -97° | 1.69
- 4: C1-C2-C3-C4 133°; C4-C5-C6-O7 175°; C5-C6-O7-H28 -47°; C4-C5-O8-C9 117°; C5-O8-C9-N10 -80°; C2 on C3 equatorial; C6 on C5 axial; O8 on C5 equatorial | 1.78
- 5: C1-C2-C3-C4 -7°; C4-C5-C6-O7 -53°; C5-C6-O7-H28 -71°; C4-C5-O8-C9 -165°; C5-O8-C9-N10 -90°; hydrogen bond O7-H···O11 2.04 Å | 1.99

## C=C[C@@H]1C[C@@H](CO)[C@H]2C[C@@H](C)CCS[C@@]12C=O

- 1: C1-C2-C3-C4 0°; C4-C5-C6-O7 57°; C5-C6-O7-H27 61°; S14-C15-C16-O17 -124° | 0.00
- 2: C1-C2-C3-C4 -2°; C4-C5-C6-O7 -64°; C5-C6-O7-H27 68°; S14-C15-C16-O17 -118° | 1.49
- 3: C1-C2-C3-C4 -7°; C4-C5-C6-O7 -61°; C5-C6-O7-H27 -61°; S14-C15-C16-O17 -108° | 2.83
- 4: C1-C2-C3-C4 -127°; C4-C5-C6-O7 178°; C5-C6-O7-H27 174°; S14-C15-C16-O17 127° | 3.16
- 5: C1-C2-C3-C4 -2°; C4-C5-C6-O7 -61°; C5-C6-O7-H27 -175°; S14-C15-C16-O17 -136° | 3.89

## C=C[C@@H]1C[C@@H](COc2nnc([N+](=O)[O-])o2)CO1

- 1: C1-C2-C3-C4 122°; C4-C5-C6-O7 175°; C5-C6-O7-C8 79°; C6-O7-C8-N9 1°; N10-C11-N12-O13 0° | 0.00
- 2: C1-C2-C3-C4 113°; C4-C5-C6-O7 178°; C5-C6-O7-C8 -178°; C6-O7-C8-N9 0°; N10-C11-N12-O13 -1° | 0.36
- 3: C1-C2-C3-C4 -118°; C4-C5-C6-O7 178°; C5-C6-O7-C8 -178°; C6-O7-C8-N9 -1°; N10-C11-N12-O13 1° | 0.40
- 4: C1-C2-C3-C4 117°; C4-C5-C6-O7 175°; C5-C6-O7-C8 79°; C6-O7-C8-N9 2°; N10-C11-N12-O13 -180° | 0.44
- 5: C1-C2-C3-C4 118°; C4-C5-C6-O7 -66°; C5-C6-O7-C8 -179°; C6-O7-C8-N9 -1°; N10-C11-N12-O13 -1° | 0.47